Calculated bond dissociation enthalpy by substituent (isolated molecules, 298.15 K, from a machine-learned potential, ±0.5 kcal/mol)

substituent: molecule; product; bond dissociation enthalpy (kcal/mol)
- bromo: FC(F)(F)N1CCC(Br)C1; FC(F)(F)N1[CH]C(Br)CC1 + [H]; 87.2
- methylsulfonyl: CS(=O)(=O)C1CCN(C(F)(F)F)C1; CS(=O)(=O)C1[CH]N(C(F)(F)F)CC1 + [H]; 91.4
- nitro: O=[N+]([O-])C1CCN(C(F)(F)F)C1; O=[N+]([O-])C1[CH]N(C(F)(F)F)CC1 + [H]; 91.9
- mercapto: FC(F)(F)N1CCC(S)C1; FC(F)(F)N1[CH]C(S)CC1 + [H]; 92.3
- methoxycarbonyl: COC(=O)C1CCN(C(F)(F)F)C1; COC(=O)C1[CH]N(C(F)(F)F)CC1 + [H]; 92.6
- carboxy: O=C(O)C1CCN(C(F)(F)F)C1; O=C(O)C1[CH]N(C(F)(F)F)CC1 + [H]; 92.7
- acetoxy: CC(=O)OC1CCN(C(F)(F)F)C1; CC(=O)OC1[CH]N(C(F)(F)F)CC1 + [H]; 92.8
- tert-butyl: CC(C)(C)C1CCN(C(F)(F)F)C1; CC(C)(C)C1[CH]N(C(F)(F)F)CC1 + [H]; 92.8
- phenyl: FC(F)(F)N1CCC(c2ccccc2)C1; FC(F)(F)N1[CH]C(c2ccccc2)CC1 + [H]; 93.0
- methyl: CC1CCN(C(F)(F)F)C1; CC1[CH]N(C(F)(F)F)CC1 + [H]; 93.1
- H: FC(F)(F)N1CCCC1; FC(F)(F)N1[CH]CCC1 + [H]; 93.1
- cyclopropyl: FC(F)(F)N1CCC(C2CC2)C1; FC(F)(F)N1[CH]C(C2CC2)CC1 + [H]; 93.4
- aminomethyl: NCC1CCN(C(F)(F)F)C1; NCC1[CH]N(C(F)(F)F)CC1 + [H]; 93.4
- trifluoromethyl: FC(F)(F)C1CCN(C(F)(F)F)C1; FC(F)(F)C1[CH]N(C(F)(F)F)CC1 + [H]; 93.5
- acetyl: CC(=O)C1CCN(C(F)(F)F)C1; CC(=O)C1[CH]N(C(F)(F)F)CC1 + [H]; 93.5
- acetamido: CC(=O)NC1CCN(C(F)(F)F)C1; CC(=O)NC1[CH]N(C(F)(F)F)CC1 + [H]; 93.6
- ethyl: CCC1CCN(C(F)(F)F)C1; CCC1[CH]N(C(F)(F)F)CC1 + [H]; 93.6
- vinyl: C=CC1CCN(C(F)(F)F)C1; C=CC1[CH]N(C(F)(F)F)CC1 + [H]; 94.2
- ethynyl: C#CC1CCN(C(F)(F)F)C1; C#CC1[CH]N(C(F)(F)F)CC1 + [H]; 94.4
- carbamoyl: NC(=O)C1CCN(C(F)(F)F)C1; NC(=O)C1[CH]N(C(F)(F)F)CC1 + [H]; 94.5

- vinyl: C=CCCc1ccccc1; [CH2]C=C + [CH2]c1ccccc1; 62.8
- phenyl: c1ccc(CCc2ccccc2)cc1; [CH2]c1ccccc1 + [CH2]c1ccccc1; 66.2
- ethynyl: C#CCCc1ccccc1; C#C[CH2] + [CH2]c1ccccc1; 66.6
- methylthio: CSCCc1ccccc1; [CH2]SC + [CH2]c1ccccc1; 70.0
- amino: NCCc1ccccc1; [CH2]N + [CH2]c1ccccc1; 71.0
- cyano: N#CCCc1ccccc1; [CH2]C#N + [CH2]c1ccccc1; 71.1
- mercapto: SCCc1ccccc1; [CH2]S + [CH2]c1ccccc1; 72.0
- carboxy: O=C(O)CCc1ccccc1; [CH2]C(=O)O + [CH2]c1ccccc1; 74.2
- methoxy: COCCc1ccccc1; [CH2]OC + [CH2]c1ccccc1; 74.7
- cyclopropyl: c1ccc(CCC2CC2)cc1; [CH2]c1ccccc1 + [CH2]C1CC1; 74.8
- carbamoyl: NC(=O)CCc1ccccc1; [CH2]C(N)=O + [CH2]c1ccccc1; 75.0
- chloro: ClCCc1ccccc1; [CH2]Cl + [CH2]c1ccccc1; 76.8
- methyl: CCCc1ccccc1; [CH2]C + [CH2]c1ccccc1; 76.8
- isopropyl: CC(C)CCc1ccccc1; [CH2]C(C)C + [CH2]c1ccccc1; 77.2
- bromo: BrCCc1ccccc1; [CH2]Br + [CH2]c1ccccc1; 78.0
- aminomethyl: NCCCc1ccccc1; [CH2]CN + [CH2]c1ccccc1; 78.0
- benzyl: c1ccc(CCCc2ccccc2)cc1; [CH2]c1ccccc1 + [CH2]Cc1ccccc1; 78.5
- fluoro: FCCc1ccccc1; [CH2]F + [CH2]c1ccccc1; 80.0
- trifluoromethyl: FC(F)(F)CCc1ccccc1; [CH2]C(F)(F)F + [CH2]c1ccccc1; 81.0
- methylsulfonyl: CS(=O)(=O)CCc1ccccc1; [CH2]S(C)(=O)=O + [CH2]c1ccccc1; 81.7

- methyl: Cc1ccc2ccc(O)nc2c1; Cc1ccc2[c]cc(O)nc2c1 + [H]; 112.9
- ethyl: CCc1ccc2ccc(O)nc2c1; CCc1ccc2[c]cc(O)nc2c1 + [H]; 112.9
- tert-butyl: CC(C)(C)c1ccc2ccc(O)nc2c1; CC(C)(C)c1ccc2[c]cc(O)nc2c1 + [H]; 112.9
- methoxy: COc1ccc2ccc(O)nc2c1; COc1ccc2[c]cc(O)nc2c1 + [H]; 112.9
- aminomethyl: NCc1ccc2ccc(O)nc2c1; NCc1ccc2[c]cc(O)nc2c1 + [H]; 112.9
- benzyl: Oc1ccc2ccc(Cc3ccccc3)cc2n1; Oc1c[c]c2ccc(Cc3ccccc3)cc2n1 + [H]; 113.0
- H: Oc1ccc2ccccc2n1; Oc1c[c]c2ccccc2n1 + [H]; 113.0
- methylthio: CSc1ccc2ccc(O)nc2c1; CSc1ccc2[c]cc(O)nc2c1 + [H]; 113.0
- vinyl: C=Cc1ccc2ccc(O)nc2c1; C=Cc1ccc2[c]cc(O)nc2c1 + [H]; 113.0
- hydroxymethyl: OCc1ccc2ccc(O)nc2c1; OCc1ccc2[c]cc(O)nc2c1 + [H]; 113.0
- acetamido: CC(=O)Nc1ccc2ccc(O)nc2c1; CC(=O)Nc1ccc2[c]cc(O)nc2c1 + [H]; 113.1
- acetoxy: CC(=O)Oc1ccc2ccc(O)nc2c1; CC(=O)Oc1ccc2[c]cc(O)nc2c1 + [H]; 113.1
- fluoro: Oc1ccc2ccc(F)cc2n1; Oc1c[c]c2ccc(F)cc2n1 + [H]; 113.1
- ethynyl: C#Cc1ccc2ccc(O)nc2c1; C#Cc1ccc2[c]cc(O)nc2c1 + [H]; 113.1
- chloro: Oc1ccc2ccc(Cl)cc2n1; Oc1c[c]c2ccc(Cl)cc2n1 + [H]; 113.2
- bromo: Oc1ccc2ccc(Br)cc2n1; Oc1c[c]c2ccc(Br)cc2n1 + [H]; 113.2
- carbamoyl: NC(=O)c1ccc2ccc(O)nc2c1; NC(=O)c1ccc2[c]cc(O)nc2c1 + [H]; 113.2
- carboxy: O=C(O)c1ccc2ccc(O)nc2c1; O=C(O)c1ccc2[c]cc(O)nc2c1 + [H]; 113.3
- formyl: O=Cc1ccc2ccc(O)nc2c1; O=Cc1ccc2[c]cc(O)nc2c1 + [H]; 113.3
- trifluoromethyl: Oc1ccc2ccc(C(F)(F)F)cc2n1; Oc1c[c]c2ccc(C(F)(F)F)cc2n1 + [H]; 113.3